## Calculated geometry (isolated molecules, Å, at the energy minimum)

### COCC(=O)N[C@@H]1CC[C@@H]([Si](C)(C)C)C1, C11H23NO2Si

38
COCC(=O)N[C@@H]1CC[C@@H]([Si](C)(C)C)C1
H 3.34 -0.23 -3.44
C -0.54 -1.46 -0.15
H -1.00 0.66 -0.29
H -1.36 -1.22 3.54
H -4.79 -0.43 1.12
C -2.55 1.61 2.40
H 3.48 2.75 -3.93
H -3.79 -1.38 0.02
H -1.28 -2.23 0.11
O 2.28 1.45 -2.86
H -3.44 1.64 3.03
H 1.39 0.87 -1.02
C 2.54 2.20 -4.02
H 0.78 -2.39 1.31
C -2.22 -1.39 2.89
H -3.10 -1.41 3.52
H 0.65 1.36 1.27
H -0.54 -1.38 -1.23
C 0.86 -1.86 0.35
H 1.72 2.90 -4.15
C -0.84 -0.08 0.50
H 2.61 1.55 -4.90
H 1.41 -2.48 -0.34
H -4.01 0.35 -0.24
C -3.88 -0.41 0.52
N 1.93 0.12 -0.64
O 3.76 -1.19 -1.01
H -1.69 1.83 3.03
H -2.64 2.40 1.65
C 3.01 -0.28 -1.34
C 0.45 0.29 1.27
H 0.39 -0.02 2.32
C 1.55 -0.52 0.61
Si -2.38 -0.07 1.58
H 2.44 -0.63 1.22
C 3.28 0.49 -2.62
H 4.26 0.97 -2.52
H -2.11 -2.38 2.45

Rotational constants (GHz): 0.926, 0.239, 0.214

### COCC(=O)N[C@@H]1CC[C@H]([Si](C)(C)C)C1, C11H23NO2Si

38
COCC(=O)N[C@@H]1CC[C@H]([Si](C)(C)C)C1
O -0.57 -0.77 3.09
C -0.39 0.78 -1.81
H 0.50 0.62 4.17
H -0.29 -1.73 -3.90
H 2.82 0.67 -2.24
H 1.84 -2.20 -0.28
H -0.97 -2.39 -2.41
C 0.37 1.24 2.14
H -2.50 0.20 -2.09
C 2.35 -0.15 -2.77
H 0.48 -2.38 3.87
H -0.46 -1.42 5.05
H 0.61 -2.93 -2.98
C 1.21 -1.31 -0.20
C -2.23 1.64 -0.46
C -1.81 0.42 -1.28
C 0.49 0.15 3.19
H 1.10 1.75 -0.44
H -0.96 3.07 0.63
N -0.69 1.13 1.32
H 1.45 -0.35 3.04
O 1.21 2.12 2.08
H -2.54 2.45 -1.13
H -1.78 -0.46 -0.64
H 0.33 -1.58 0.38
H -3.04 1.45 0.24
C 0.11 1.92 -0.88
H -1.31 0.36 1.48
Si 0.78 -0.69 -1.92
C -0.45 -1.82 4.03
C -0.94 2.06 0.23
H -0.50 1.17 -2.82
H -1.30 -2.48 3.90
H 0.17 2.86 -1.43
C -0.04 -2.06 -2.89
H 2.15 0.19 -3.79
H 3.07 -0.97 -2.83
H 1.77 -0.56 0.36

Rotational constants (GHz): 0.678, 0.353, 0.311

### COCC(=O)Nc1nnco1, C5H7N3O3

18
COCC(=O)Nc1nnco1
C -0.05 -2.03 0.20
C -0.48 3.22 0.90
H 0.49 3.72 0.90
C 0.41 0.13 -0.90
O 0.42 -2.76 -0.83
N -0.48 -2.72 1.20
H -0.35 2.03 -1.44
H -1.13 3.69 0.15
N -0.28 -4.06 0.82
N -0.05 -0.66 0.13
H -0.94 3.30 1.88
O 0.90 -0.28 -1.92
H -0.43 -0.19 0.94
O -0.33 1.84 0.63
C 0.26 1.61 -0.63
C 0.24 -4.03 -0.35
H 0.54 -4.84 -0.98
H 1.25 2.06 -0.69

Rotational constants (GHz): 2.944, 0.568, 0.479

### COCC(=O)c1cc(C(C)(C)C)cc2c(B(O)O)cnnc12, C15H19BN2O4

41
COCC(=O)c1cc(C(C)(C)C)cc2c(B(O)O)cnnc12
C 0.70 0.90 -0.97
C 0.60 -1.19 -2.42
H 2.37 4.22 -2.20
O 1.75 3.62 -1.78
N -1.02 1.69 2.23
H -1.76 -3.42 3.19
B 1.72 3.80 -0.43
H 1.54 -3.08 -2.86
C 0.74 2.95 0.46
H 1.14 0.50 -3.70
C -1.96 -1.06 1.82
H -0.86 -2.72 4.56
C 0.23 -0.37 -1.20
C -1.86 -2.93 4.16
H -0.96 -0.58 3.66
C -0.58 1.04 1.12
C 1.57 -0.43 -3.33
C 0.30 1.63 0.18
O -2.62 -1.74 4.06
C -1.05 -0.29 0.89
H 1.81 -1.05 -4.20
H 2.18 -2.29 -1.41
C -0.67 -1.51 -3.22
H 2.52 4.79 1.06
C 1.27 -2.49 -1.98
H 0.48 4.52 1.91
H 0.60 -3.10 -1.36
C -0.66 -0.94 -0.24
H -0.42 -2.10 -4.10
N -0.63 2.91 2.47
H -1.39 -2.07 -2.62
H 2.51 -0.20 -2.82
H 1.36 1.38 -1.67
H -1.15 -0.59 -3.56
H -1.05 -1.94 -0.40
O -2.62 -1.97 1.37
C -1.98 -0.75 3.32
C 0.23 3.51 1.61
H -2.39 -3.59 4.84
O 2.54 4.75 0.10
H -2.52 0.18 3.47

Rotational constants (GHz): 0.324, 0.214, 0.137

### COCC(=O)c1cc(S(C)(=O)=O)nnn1, C7H9N3O4S

24
COCC(=O)c1cc(S(C)(=O)=O)nnn1
C 0.13 0.03 -0.92
C -0.08 0.14 0.45
O 0.88 0.24 -3.76
C 1.46 -0.11 -1.27
H -1.13 -0.50 2.96
C 3.40 0.58 -3.13
C -3.67 -0.63 2.89
H 4.14 0.19 -2.44
H -3.80 -0.99 1.87
H -4.65 -0.39 3.31
H -3.20 -1.41 3.50
O -2.91 0.56 2.94
H -1.02 1.25 2.84
H 3.18 1.62 -2.94
N 2.18 0.04 0.90
C -1.60 0.39 2.51
S 1.92 -0.36 -2.98
N 2.45 -0.10 -0.38
O 2.23 -1.75 -3.12
N 0.93 0.14 1.32
H 3.72 0.44 -4.17
C -1.47 0.28 1.00
O -2.41 0.30 0.24
H -0.68 0.05 -1.64

Rotational constants (GHz): 1.430, 0.246, 0.223

### COCC(=O)c1ccc(C)o1, C8H10O3

21
COCC(=O)c1ccc(C)o1
H 0.53 1.75 1.18
H 0.45 0.13 1.85
C 1.34 0.24 -0.09
O 2.45 0.04 -0.53
C -1.40 -0.63 -2.38
C 2.90 -0.04 2.50
C 0.00 -0.56 -2.15
C -2.01 -0.19 -1.24
H -1.90 -0.97 -3.27
H 3.75 0.30 3.08
H 2.22 -0.60 3.16
H -4.07 -0.33 -1.67
C 1.09 0.82 1.30
H 0.81 -0.82 -2.81
H -3.66 -0.64 0.02
O 2.26 1.12 2.00
C 0.15 -0.07 -0.88
O -1.08 0.16 -0.32
H -3.65 1.01 -0.60
H 3.24 -0.69 1.70
C -3.43 -0.03 -0.85

Rotational constants (GHz): 2.636, 0.589, 0.501